# Deprotonation enthalpies, calculated (gas phase, 298.15 K, ±3 kJ/mol)

## c1ccc(OCC23CCCC(OCc4cn[nH]n4)C2SCN3)cc1

ion formed: atom; deprotonation enthalpy (kJ/mol)
c1ccc(OCC23CCCC(OCc4cn[n-]n4)C2SCN3)cc1: N; 1407.3

## CSCCC(C)C(C)=O

[CH2-]C(=O)C(C)CCSC: C; 1520.9
CSCC[C-](C)C(C)=O: C; 1525.0